**Computed enthalpies of isomers of C18H23N3OS (gas phase, 298.15 K, ±0.014 eV)**

isomer: relative enthalpy (eV)
- c1cc(CS[C@@H]2CCO[C@@H]3CCNCC[C@@H]32)c2cncnc2c1: 0.000
- c1cc(CS[C@@H]2CCO[C@@H]3CCNCC[C@H]32)c2cncnc2c1: 0.083
- c1cc(CS[C@@H]2CCO[C@H]3CCNCC[C@@H]32)c2cncnc2c1: 0.155
- c1cc(CS[C@@H]2CCO[C@H]3CCNCC[C@H]32)c2cncnc2c1: 0.292